# Calculated bonds broken and formed (gas phase, 298.15 K, bond dissociation enthalpies in kJ/mol, machine-learned potential, ±1.8 kJ/mol)

Oc1nnon1 + hydrogen, [H][H] → water, O + c1nnon1: ΔH -66 kJ/mol
  broken: O-C in Oc1nnon1 510, H-H in hydrogen, [H][H] 435
  formed: O-H in water, O 496, C-H in c1nnon1 515